**Computed electron affinities of radicals (gas phase, 298.15 K, ±0.019 eV)**

radical: anion | electron affinity (eV)
CSC[CH]S(C)=O: CSC[CH-]S(C)=O | 1.948
[CH2]S(=O)CCSC: [CH2-]S(=O)CCSC | 1.949